Calculated reaction enthalpies from bond strengths (gas phase, 298.15 K, bond dissociation enthalpies in kJ/mol, ±3 kJ/mol)

CC(=O)n1c(Br)nnc1C(c1ccnc(C)c1)N(C)C + CCl -> C + CC(=O)n1c(Br)nnc1C(Cl)(c1ccnc(C)c1)N(C)C: ΔH -16 kJ/mol
  broken: H-C in CC(=O)n1c(Br)nnc1C(c1ccnc(C)c1)N(C)C 328, C-Cl in CCl 350
  formed: H-C in C 438, C-Cl in CC(=O)n1c(Br)nnc1C(Cl)(c1ccnc(C)c1)N(C)C 256